Computed bond lengths and angles (isolated molecules, atoms numbered as in the SMILES, hydrogens last):

COC(=O)[C@H]1C=CCC[C@H]1Cl

bond	length (Å)
C1-O2	1.432
O2-C3	1.342
C3=O4	1.202
C3-C5	1.515
C5-C6	1.501
C6=C7	1.333
C7-C8	1.499
C8-C9	1.524
C9-C10	1.518
C10-Cl11	1.800
C10-C5	1.527

angle	value (degrees)
C1-O2-C3	114.4
O2-C3-O4	123.8
O2-C3-C5	110.5
O4-C3-C5	125.7
C3-C5-C6	111.8
C3-C5-C10	111.9
C6-C5-C10	112.3
C5-C6-C7	122.9
C6-C7-C8	123.7
C7-C8-C9	112.0
C8-C9-C10	112.1
C9-C10-Cl11	109.8
C9-C10-C5	110.2
Cl11-C10-C5	110.1

COC(=O)[C@H]1C=CCC[C@@H]1Cl

bond	length (Å)
C1-O2	1.433
O2-C3	1.340
C3=O4	1.205
C3-C5	1.517
C5-C6	1.509
C6=C7	1.333
C7-C8	1.498
C8-C9	1.522
C9-C10	1.517
C10-Cl11	1.801
C10-C5	1.525

angle	value (degrees)
C1-O2-C3	114.5
O2-C3-O4	123.7
O2-C3-C5	110.8
O4-C3-C5	125.6
C3-C5-C6	109.6
C3-C5-C10	110.2
C6-C5-C10	112.6
C5-C6-C7	123.2
C6-C7-C8	123.7
C7-C8-C9	111.8
C8-C9-C10	111.9
C9-C10-Cl11	109.9
C9-C10-C5	112.1
Cl11-C10-C5	108.7